# Reaction enthalpies from bond strengths (calculated, gas phase, 298.15 K, bond dissociation enthalpies in kJ/mol, machine-learned potential, ±2 kJ/mol)

CC#CCCC[N+](=O)[O-] + N -> N[N+](=O)[O-] + CC#CCCC; broken N-C in CC#CCCC[N+](=O)[O-] 262, N-H in N 449; formed N-N in N[N+](=O)[O-] 215, C-H in CC#CCCC 425; ΔH 711 - 640 = 71 kJ/mol

CC(=O)CCCF + C -> CCF + CCC(C)=O; broken C-C in CC(=O)CCCF 388, C-H in C 438; formed C-C in CCF 388, C-H in CCC(C)=O 425; ΔH 826 - 813 = 13 kJ/mol